## Calculated effects of one substituent (isolated molecules, 298.15 K, from a machine-learned potential, ±2 kJ/mol)

### Deprotonation enthalpy

substituent	molecule	product	deprotonation enthalpy (kJ/mol)
propynyl	CC#CCC(=O)NCC(F)(F)F	CC#CCC(=O)[N-]CC(F)(F)F	1456.6
dimethoxyphosphoryloxy	COP(=O)(OC)OCC(=O)NCC(F)(F)F	COP(=O)(OC)OCC(=O)[N-]CC(F)(F)F	1421.6
formyl	O=CCC(=O)NCC(F)(F)F	O=CCC(=O)[N-]CC(F)(F)F	1423.7
dimethylamino	CN(C)CC(=O)NCC(F)(F)F	CN(C)CC(=O)[N-]CC(F)(F)F	1462.4
acetoxy	CC(=O)OCC(=O)NCC(F)(F)F	CC(=O)OCC(=O)[N-]CC(F)(F)F	1430.0
ethyl	CCCC(=O)NCC(F)(F)F	CCCC(=O)[N-]CC(F)(F)F	1454.3
chloro	O=C(CCl)NCC(F)(F)F	O=C(CCl)[N-]CC(F)(F)F	1435.1
propargyl	C#CCCC(=O)NCC(F)(F)F	C#CCCC(=O)[N-]CC(F)(F)F	1437.9
2-thienyl	O=C(Cc1cccs1)NCC(F)(F)F	O=C(Cc1cccs1)[N-]CC(F)(F)F	1440.1
phenyl	O=C(Cc1ccccc1)NCC(F)(F)F	O=C(Cc1ccccc1)[N-]CC(F)(F)F	1444.9
trifluoromethyl	O=C(CC(F)(F)F)NCC(F)(F)F	O=C(CC(F)(F)F)[N-]CC(F)(F)F	1417.0
ethynyl	C#CCC(=O)NCC(F)(F)F	C#CCC(=O)[N-]CC(F)(F)F	1446.2
benzyl	O=C(CCc1ccccc1)NCC(F)(F)F	O=C(CCc1ccccc1)[N-]CC(F)(F)F	1445.1
hydroxy	O=C(CO)NCC(F)(F)F	O=C(CO)[N-]CC(F)(F)F	1418.2
mercapto	O=C(CS)NCC(F)(F)F	O=C(CS)[N-]CC(F)(F)F	1427.5
isopropyl	CC(C)CC(=O)NCC(F)(F)F	CC(C)CC(=O)[N-]CC(F)(F)F	1452.4
methyl	CCC(=O)NCC(F)(F)F	CCC(=O)[N-]CC(F)(F)F	1456.4
methoxy	COCC(=O)NCC(F)(F)F	COCC(=O)[N-]CC(F)(F)F	1455.1
carboxy	O=C(O)CC(=O)NCC(F)(F)F	O=C(O)CC(=O)[N-]CC(F)(F)F	1371.2
methylthio	CSCC(=O)NCC(F)(F)F	CSCC(=O)[N-]CC(F)(F)F	1445.2

### Proton affinity

substituent	molecule	product	proton affinity (kJ/mol)
isopropyl	CC(C)COC(=O)C(N)C(F)(F)F	CC(C)COC(=O)C([NH3+])C(F)(F)F	872.8
vinyl	C=CCOC(=O)C(N)C(F)(F)F	C=CCOC(=O)C([NH3+])C(F)(F)F	871.2
cyclopropyl	NC(C(=O)OCC1CC1)C(F)(F)F	[NH3+]C(C(=O)OCC1CC1)C(F)(F)F	874.8
benzyl	NC(C(=O)OCCc1ccccc1)C(F)(F)F	[NH3+]C(C(=O)OCCc1ccccc1)C(F)(F)F	895.4
acetyl	CC(=O)COC(=O)C(N)C(F)(F)F	CC(=O)COC(=O)C([NH3+])C(F)(F)F	890.2
chloro	NC(C(=O)OCCl)C(F)(F)F	[NH3+]C(C(=O)OCCl)C(F)(F)F	848.8
methylthio	CSCOC(=O)C(N)C(F)(F)F	CSCOC(=O)C([NH3+])C(F)(F)F	867.8
methoxycarbonyl	COC(=O)COC(=O)C(N)C(F)(F)F	COC(=O)COC(=O)C([NH3+])C(F)(F)F	889.9
aminomethyl	NCCOC(=O)C(N)C(F)(F)F	NCCOC(=O)C([NH3+])C(F)(F)F	901.3
formyl	NC(C(=O)OCC=O)C(F)(F)F	[NH3+]C(C(=O)OCC=O)C(F)(F)F	872.9
tert-butyl	CC(C)(C)COC(=O)C(N)C(F)(F)F	CC(C)(C)COC(=O)C([NH3+])C(F)(F)F	873.9
bromo	NC(C(=O)OCBr)C(F)(F)F	[NH3+]C(C(=O)OCBr)C(F)(F)F	848.9
nitro	NC(C(=O)OC[N+](=O)[O-])C(F)(F)F	[NH3+]C(C(=O)OC[N+](=O)[O-])C(F)(F)F	839.1
amino	NCOC(=O)C(N)C(F)(F)F	NCOC(=O)C([NH3+])C(F)(F)F	876.8
hydroxy	NC(C(=O)OCO)C(F)(F)F	[NH3+]C(C(=O)OCO)C(F)(F)F	855.2
methylsulfonyl	CS(=O)(=O)COC(=O)C(N)C(F)(F)F	CS(=O)(=O)COC(=O)C([NH3+])C(F)(F)F	879.3
hydroxymethyl	NC(C(=O)OCCO)C(F)(F)F	[NH3+]C(C(=O)OCCO)C(F)(F)F	873.0
fluoro	NC(C(=O)OCF)C(F)(F)F	[NH3+]C(C(=O)OCF)C(F)(F)F	847.7
carbamoyl	NC(=O)COC(=O)C(N)C(F)(F)F	NC(=O)COC(=O)C([NH3+])C(F)(F)F	902.3
methyl	CCOC(=O)C(N)C(F)(F)F	CCOC(=O)C([NH3+])C(F)(F)F	869.9